**Calculated geometry and vibrations (gas phase, Å, at the energy minimum)**

CCc1nc(CC[C@@](S)(c2nnon2)[C@@H](Br)P(C)C)cn1B(O)O, C12H20BBrN5O3PS

44
CCc1nc(CC[C@@](S)(c2nnon2)[C@@H](Br)P(C)C)cn1B(O)O
C 4.420 -2.452 1.300
C 3.362 -2.538 2.399
C 2.412 -1.390 2.356
N 1.252 -1.440 1.754
C 0.688 -0.184 1.891
C -0.642 0.134 1.301
C -0.610 -0.015 -0.217
C -1.952 0.285 -0.914
S -3.256 -0.901 -0.426
C -2.339 1.692 -0.566
N -1.577 2.769 -0.993
N -2.090 3.808 -0.516
O -3.192 3.435 0.242
N -3.315 2.083 0.191
C -1.795 0.238 -2.452
Br -1.219 -1.544 -3.026
P -3.225 0.951 -3.411
C -2.383 1.118 -5.030
C -4.315 -0.467 -3.786
C 1.530 0.621 2.587
N 2.657 -0.138 2.902
B 3.784 0.332 3.690
O 4.877 -0.461 3.821
O 3.782 1.551 4.298
H 3.946 -2.422 0.320
H 5.033 -1.561 1.419
H 5.076 -3.321 1.337
H 2.758 -3.433 2.262
H 3.843 -2.596 3.373
H -0.925 1.148 1.591
H -1.389 -0.547 1.713
H -0.311 -1.031 -0.466
H 0.141 0.663 -0.633
H -3.688 -0.209 0.634
H -0.947 0.877 -2.702
H -1.606 1.879 -4.966
H -1.945 0.176 -5.361
H -3.117 1.447 -5.765
H -3.766 -1.307 -4.210
H -5.049 -0.115 -4.512
H -4.840 -0.787 -2.890
H 1.430 1.657 2.863
H 5.538 -0.048 4.379
H 2.966 2.044 4.221

Harmonic vibrations (cm^-1): 11, 18, 25, 32, 40, 55, 65, 69, 79, 102, 109, 121, 134, 141, 158, 167, 180, 184, 200, 203, 211, 213, 222, 228, 269, 273, 295, 320, 324, 333, 369, 384, 392, 423, 451, 515, 539, 548, 572, 605, 638, 649, 657, 664, 686, 692, 708, 728, 732, 748, 758, 763, 780, 800, 819, 839, 844, 883, 914, 941, 945, 977, 979, 994, 1012, 1032, 1036, 1043, 1051, 1066, 1087, 1097, 1100, 1121, 1128, 1172, 1185, 1202, 1258, 1270, 1284, 1292, 1312, 1316, 1330, 1333, 1344, 1361, 1392, 1406, 1413, 1460, 1460, 1460, 1469, 1469, 1475, 1480, 1484, 1492, 1496, 1507, 1512, 1570, 1585, 1637, 2710, 3030, 3031, 3038, 3039, 3046, 3077, 3080, 3085, 3120, 3122, 3122, 3126, 3127, 3128, 3142, 3156, 3251, 3871, 3905
Zero-point energy: 880 kJ/mol
Entropy at 298.15 K (vibrations below 60 cm^-1 counted as 60): 752.3 J/(mol K)
Rotational constants (GHz): 0.277, 0.087, 0.074

CCc1nc(CCO)cnc1C=O, C9H12N2O2

25
CCc1nc(CCO)cnc1C=O
C 1.627 -2.256 1.171
C 1.592 -0.733 1.307
C 0.916 -0.102 0.128
N -0.402 0.102 0.241
C -1.062 0.650 -0.783
C -2.543 0.851 -0.643
C -2.961 1.271 0.763
O -2.831 0.223 1.698
C -0.377 1.028 -1.941
N 0.924 0.830 -2.082
C 1.571 0.249 -1.063
C 3.017 0.037 -1.338
O 3.787 -0.567 -0.628
H 0.617 -2.655 1.082
H 2.096 -2.702 2.046
H 2.200 -2.549 0.294
H 2.606 -0.354 1.405
H 1.021 -0.452 2.191
H -2.871 1.596 -1.369
H -3.053 -0.086 -0.883
H -2.379 2.147 1.070
H -4.011 1.555 0.756
H -1.915 -0.072 1.631
H -0.899 1.504 -2.761
H 3.332 0.486 -2.294

Harmonic vibrations (cm^-1): 22, 58, 86, 124, 132, 145, 198, 216, 244, 287, 301, 352, 392, 431, 465, 533, 548, 607, 638, 664, 712, 768, 806, 818, 883, 929, 932, 973, 1023, 1025, 1074, 1079, 1099, 1104, 1177, 1207, 1222, 1239, 1264, 1289, 1302, 1350, 1381, 1393, 1400, 1409, 1428, 1459, 1473, 1480, 1487, 1508, 1513, 1518, 1585, 1606, 1761, 2974, 3002, 3038, 3046, 3070, 3090, 3103, 3120, 3133, 3142, 3181, 3732
Zero-point energy: 537 kJ/mol
Entropy at 298.15 K (vibrations below 60 cm^-1 counted as 60): 466.1 J/(mol K)
Rotational constants (GHz): 1.395, 0.530, 0.404

CCc1nc(CCO)ncc1Br, C8H11BrN2O

23
CCc1nc(CCO)ncc1Br
C -2.338 0.748 1.807
C -1.956 1.092 0.366
C -0.475 1.010 0.173
N 0.021 -0.158 -0.259
C 1.342 -0.279 -0.420
C 1.875 -1.597 -0.904
C 0.861 -2.435 -1.667
O -0.177 -2.923 -0.842
N 2.240 0.684 -0.179
C 1.760 1.843 0.260
C 0.403 2.053 0.453
Br -0.191 3.725 1.083
H -1.999 -0.255 2.061
H -3.418 0.786 1.932
H -1.888 1.450 2.507
H -2.304 2.093 0.118
H -2.416 0.385 -0.321
H 2.749 -1.394 -1.523
H 2.223 -2.165 -0.038
H 1.360 -3.307 -2.084
H 0.454 -1.852 -2.500
H -0.600 -2.135 -0.481
H 2.473 2.632 0.460

Harmonic vibrations (cm^-1): 23, 60, 78, 118, 132, 180, 204, 233, 266, 285, 327, 346, 432, 449, 511, 550, 595, 624, 688, 736, 793, 803, 882, 899, 968, 970, 1010, 1062, 1078, 1088, 1096, 1107, 1186, 1221, 1239, 1256, 1285, 1304, 1351, 1379, 1395, 1409, 1426, 1450, 1462, 1472, 1492, 1507, 1514, 1515, 1587, 1602, 3009, 3044, 3045, 3069, 3102, 3105, 3113, 3130, 3133, 3184, 3751
Zero-point energy: 486 kJ/mol
Entropy at 298.15 K (vibrations below 60 cm^-1 counted as 60): 464.6 J/(mol K)
Rotational constants (GHz): 1.369, 0.367, 0.300

CCc1nc(F)nnc1N, C5H7FN4

17
CCc1nc(F)nnc1N
C -1.137 2.110 -0.109
C -0.621 0.847 -0.773
C 0.082 -0.088 0.162
N 0.143 0.186 1.446
C 0.800 -0.708 2.180
F 0.871 -0.431 3.471
N 1.381 -1.814 1.804
N 1.314 -2.113 0.497
C 0.693 -1.279 -0.317
N 0.718 -1.576 -1.663
H -1.845 1.875 0.681
H -1.630 2.742 -0.845
H -0.321 2.671 0.340
H -1.447 0.300 -1.241
H 0.073 1.087 -1.584
H -0.083 -1.287 -2.197
H 1.010 -2.522 -1.850

Harmonic vibrations (cm^-1): 71, 123, 178, 184, 257, 315, 347, 406, 409, 447, 520, 564, 582, 600, 664, 737, 780, 825, 833, 965, 1040, 1087, 1105, 1112, 1170, 1214, 1297, 1352, 1388, 1426, 1438, 1462, 1478, 1502, 1509, 1597, 1607, 1653, 3012, 3051, 3060, 3139, 3144, 3568, 3683
Zero-point energy: 340 kJ/mol
Entropy at 298.15 K (vibrations below 60 cm^-1 counted as 60): 389.0 J/(mol K)
Rotational constants (GHz): 1.799, 1.276, 0.754